Calculated enthalpies of isomers of C8H10N2O (isolated molecules, 298.15 K, machine-learned potential, ±0.9 kJ/mol):

| isomer | enthalpy above the lowest of these (kJ/mol) |
| --- | --- |
| OC[N@]1C[C@H]1c1ccncc1 | 0.0 |
| OC[N@]1C[C@@H]1c1ccncc1 | 14.5 |